Reaction enthalpies from bond strengths, calculated (gas phase, 298.15 K, bond dissociation enthalpies in kcal/mol, ±0.5 kcal/mol):

COc1cc(C#N)[nH]n1 + Cl -> COc1n[nH]c(C#N)c1Cl + [H][H]: ΔH 20.3 kcal/mol
  broken: C-H in COc1cc(C#N)[nH]n1 123.0, Cl-H in Cl 103.0
  formed: C-Cl in COc1n[nH]c(C#N)c1Cl 101.6, H-H in [H][H] 104.1